Molecules in contact, calculated (gas phase, best geometry found, against the relaxed molecules far apart, machine-learned potential, ±0.4 kJ/mol):

| pair | energy gained on contact (kJ/mol) | closest contact |
| --- | --- | --- |
| CC(=O)CC=S with methanol, CO | 22 | O···H 2.45 Å |